Conformers, computed (gas phase, atoms numbered as in the SMILES, hydrogens last, machine-learned potential, ±0.4 kJ/mol)

C=C/C=C(/N)C(=O)c1ccc(F)cc1

| conformer | shape | energy above the lowest (kJ/mol) |
| --- | --- | --- |
| 1 | C1-C2-C3-C4 179°; C3-C4-N5-H19 -23°; C3-C4-C6-O7 141°; C4-C6-C8-C9 -26° | 0.0 |
| 2 | C1-C2-C3-C4 -180°; C3-C4-N5-H19 149°; C3-C4-C6-O7 -44°; C4-C6-C8-C9 -24° | 8.7 |

Cc1ccc(C[C@@H](F)[C@@H]2CO2)cc1

| conformer | shape | energy above the lowest (kJ/mol) |
| --- | --- | --- |
| 1 | C4-C5-C6-C7 81°; C5-C6-C7-F8 -66°; C6-C7-C9-C10 141° | 0.0 |
| 2 | C4-C5-C6-C7 92°; C5-C6-C7-F8 67°; C6-C7-C9-C10 145° | 1.6 |
| 3 | C4-C5-C6-C7 74°; C5-C6-C7-F8 -69°; C6-C7-C9-C10 -103° | 3.7 |
| 4 | C4-C5-C6-C7 104°; C5-C6-C7-F8 174°; C6-C7-C9-C10 -101° | 3.9 |
| 5 | C4-C5-C6-C7 94°; C5-C6-C7-F8 175°; C6-C7-C9-C10 158° | 5.4 |

OOCc1cccs1

| conformer | shape | energy above the lowest (kJ/mol) |
| --- | --- | --- |
| 1 | H9-O1-O2-C3 -92°; O1-O2-C3-C4 69°; O2-C3-C4-C5 -98° | 0.0 |
| 2 | H9-O1-O2-C3 -120°; O1-O2-C3-C4 -179°; O2-C3-C4-C5 101° | 5.5 |
| 3 | H9-O1-O2-C3 -126°; O1-O2-C3-C4 -66°; O2-C3-C4-C5 108° | 5.8 |

CN(C)[C@@H]1CCCC[C@@H]1S(=O)(=O)c1ccccc1

| conformer | shape | energy above the lowest (kJ/mol) |
| --- | --- | --- |
| 1 | C1-N2-C4-C5 -161°; C8-C9-S10-O11 -89°; C9-S10-C13-C14 104°; N2 on C4 equatorial; S10 on C9 axial | 0.0 |
| 2 | C1-N2-C4-C5 -84°; C8-C9-S10-O11 -175°; C9-S10-C13-C14 81°; N2 on C4 axial; S10 on C9 equatorial | 7.9 |
| 3 | C1-N2-C4-C5 -167°; C8-C9-S10-O11 19°; C9-S10-C13-C14 94°; N2 on C4 equatorial; S10 on C9 axial | 8.7 |
| 4 | C1-N2-C4-C5 -176°; C8-C9-S10-O11 -72°; C9-S10-C13-C14 78°; N2 on C4 equatorial; S10 on C9 axial | 9.6 |
| 5 | C1-N2-C4-C5 -48°; C8-C9-S10-O11 154°; C9-S10-C13-C14 -101°; N2 on C4 equatorial; S10 on C9 axial | 11.1 |

C=CCN(C(=O)O)c1ccc(C(F)(F)F)cc1

| conformer | shape | energy above the lowest (kJ/mol) |
| --- | --- | --- |
| 1 | C1-C2-C3-N4 -2°; C2-C3-N4-C5 -81°; C3-N4-C5-O6 173°; N4-C5-O7-H23 179°; C3-N4-C8-C9 149° | 0.0 |
| 2 | C1-C2-C3-N4 126°; C2-C3-N4-C5 77°; C3-N4-C5-O6 3°; N4-C5-O7-H23 178°; C3-N4-C8-C9 44° | 2.1 |
| 3 | C1-C2-C3-N4 130°; C2-C3-N4-C5 79°; C3-N4-C5-O6 -176°; N4-C5-O7-H23 180°; C3-N4-C8-C9 33° | 3.1 |
| 4 | C1-C2-C3-N4 130°; C2-C3-N4-C5 80°; C3-N4-C5-O6 -177°; N4-C5-O7-H23 180°; C3-N4-C8-C9 33° | 3.2 |
| 5 | C1-C2-C3-N4 124°; C2-C3-N4-C5 -78°; C3-N4-C5-O6 173°; N4-C5-O7-H23 179°; C3-N4-C8-C9 -27° | 6.4 |

CS[C@@]1(B(O)O)C[C@@H](C(C)(C)C)CCCO1

| conformer | shape | energy above the lowest (kJ/mol) |
| --- | --- | --- |
| 1 | C1-S2-C3-B4 52°; S2-C3-B4-O5 -113°; C3-B4-O5-H20 -3°; C3-B4-O6-H21 180°; C7-C8-C9-C10 55°; hydrogen bond O5-H···O16 2.06 Å | 0.0 |
| 2 | C1-S2-C3-B4 56°; S2-C3-B4-O5 47°; C3-B4-O5-H20 -9°; C3-B4-O6-H21 4°; C7-C8-C9-C10 57°; hydrogen bond O6-H···O16 2.11 Å | 0.7 |
| 3 | C1-S2-C3-B4 64°; S2-C3-B4-O5 -151°; C3-B4-O5-H20 -178°; C3-B4-O6-H21 -8°; C7-C8-C9-C10 178° | 10.7 |
| 4 | C1-S2-C3-B4 52°; S2-C3-B4-O5 -110°; C3-B4-O5-H20 -3°; C3-B4-O6-H21 -180°; C7-C8-C9-C10 176°; hydrogen bond O5-H···O16 2.05 Å | 12.3 |